# Bond dissociation enthalpy by substituent (calculated, gas phase, 298.15 K, from a machine-learned potential, ±0.6 kcal/mol)

substituent     molecule                               product                                         bond dissociation enthalpy (kcal/mol)
4-methylphenyl  Cc1ccc(C(CC2CC2)C(=O)O)cc1             Cc1ccc(C([CH]C2CC2)C(=O)O)cc1 + [H]             97.9
H               O=C(O)CCC1CC1                          O=C(O)C[CH]C1CC1 + [H]                          98.2
ethynyl         C#CC(CC1CC1)C(=O)O                     C#CC([CH]C1CC1)C(=O)O + [H]                     99.3
hydroxymethyl   O=C(O)C(CO)CC1CC1                      O=C(O)C([CH]C1CC1)CO + [H]                      97.2
methyl          CC(CC1CC1)C(=O)O                       CC([CH]C1CC1)C(=O)O + [H]                       97.9
4-nitrophenyl   O=C(O)C(CC1CC1)c1ccc([N+](=O)[O-])cc1  O=C(O)C([CH]C1CC1)c1ccc([N+](=O)[O-])cc1 + [H]  98.6